**Conformers (calculated, isolated molecules, atoms numbered as in the SMILES, hydrogens last, machine-learned potential, ±0.4 kJ/mol)**

CC(=O)[C@@H](O)CCCl:

| conformer | shape | energy above the lowest (kJ/mol) |
| --- | --- | --- |
| 1 | C1-C2-C4-O5 179°; C2-C4-O5-H13 0°; C2-C4-C6-C7 179°; C4-C6-C7-Cl8 -68°; hydrogen bond O5-H···O3 1.98 Å | 0.00 |
| 2 | C1-C2-C4-O5 178°; C2-C4-O5-H13 -4°; C2-C4-C6-C7 -70°; C4-C6-C7-Cl8 72°; hydrogen bond O5-H···O3 1.96 Å | 2.48 |
| 3 | C1-C2-C4-O5 -179°; C2-C4-O5-H13 -2°; C2-C4-C6-C7 -177°; C4-C6-C7-Cl8 -180°; hydrogen bond O5-H···O3 1.97 Å | 3.26 |
| 4 | C1-C2-C4-O5 -179°; C2-C4-O5-H13 -5°; C2-C4-C6-C7 -61°; C4-C6-C7-Cl8 177°; hydrogen bond O5-H···O3 1.99 Å | 4.56 |
| 5 | C1-C2-C4-O5 150°; C2-C4-O5-H13 25°; C2-C4-C6-C7 62°; C4-C6-C7-Cl8 59°; hydrogen bond O5-H···O3 2.08 Å | 12.18 |

CC(=O)[C@@H](O)CO:

| conformer | shape | energy above the lowest (kJ/mol) |
| --- | --- | --- |
| 1 | C1-C2-C4-O5 -172°; C2-C4-O5-H12 -10°; C2-C4-C6-O7 -56°; C4-C6-O7-H15 -55°; hydrogen bond O5-H···O3 1.97 Å | 0.00 |
| 2 | C1-C2-C4-O5 178°; C2-C4-O5-H12 4°; C2-C4-C6-O7 -175°; C4-C6-O7-H15 49°; hydrogen bond O5-H···O3 1.99 Å; hydrogen bond O7-H···O5 2.25 Å | 5.38 |
| 3 | C1-C2-C4-O5 58°; C2-C4-O5-H12 86°; C2-C4-C6-O7 -66°; C4-C6-O7-H15 73°; hydrogen bond O5-H···O7 2.23 Å; hydrogen bond O7-H···O3 2.21 Å | 10.27 |
| 4 | C1-C2-C4-O5 177°; C2-C4-O5-H12 2°; C2-C4-C6-O7 72°; C4-C6-O7-H15 172°; hydrogen bond O5-H···O3 1.95 Å | 12.50 |
| 5 | C1-C2-C4-O5 -10°; C2-C4-O5-H12 84°; C2-C4-C6-O7 -69°; C4-C6-O7-H15 -176°; hydrogen bond O5-H···O7 2.19 Å | 15.86 |

CC(=O)[C@@H](O)CS:

| conformer | shape | energy above the lowest (kJ/mol) |
| --- | --- | --- |
| 1 | C1-C2-C4-O5 -175°; C2-C4-O5-H12 -7°; C2-C4-C6-S7 -56°; C4-C6-S7-H15 -54°; hydrogen bond O5-H···O3 1.97 Å | 0.00 |
| 2 | C1-C2-C4-O5 180°; C2-C4-O5-H12 0°; C2-C4-C6-S7 178°; C4-C6-S7-H15 54°; hydrogen bond O5-H···O3 1.98 Å | 5.16 |
| 3 | C1-C2-C4-O5 28°; C2-C4-O5-H12 80°; C2-C4-C6-S7 -70°; C4-C6-S7-H15 74° | 7.56 |
| 4 | C1-C2-C4-O5 -9°; C2-C4-O5-H12 169°; C2-C4-C6-S7 -178°; C4-C6-S7-H15 -68° | 9.92 |
| 5 | C1-C2-C4-O5 176°; C2-C4-O5-H12 2°; C2-C4-C6-S7 80°; C4-C6-S7-H15 68°; hydrogen bond O5-H···O3 1.94 Å | 10.96 |